Proton affinities, calculated (isolated molecules, 298.15 K, from a machine-learned potential, ±2 kJ/mol)

C=CC(F)OC=COC(C)=O:

ion formed	atom	proton affinity (kJ/mol)
C=CC(F)OC=COC(C)=[OH+]	O	845
C=CC(F)OC=C[OH+]C(C)=O	O	765

C=CC(O)OC=CF:

ion formed	atom	proton affinity (kJ/mol)
C=CC([OH2+])OC=CF	O	801

C=CC(OC)OC=CC(C)=O:

ion formed	atom	proton affinity (kJ/mol)
C=CC(OC)OC=CC(C)=[OH+]	O	912

C=CC(OC)OC=CC(F)F:

ion formed	atom	proton affinity (kJ/mol)
C=CC(OC=CC(F)F)[OH+]C	O	812

C=CC(OC)OC=Cc1ccc(C(F)(F)F)cc1:

ion formed	atom	proton affinity (kJ/mol)
C=CC(OC=Cc1ccc(C(F)(F)F)cc1)[OH+]C	O	803

C=CC(OC=CB(O)O)C(=C)C:

ion formed	atom	proton affinity (kJ/mol)
C=CC([OH+]C=CB(O)O)C(=C)C	O	855

C=CC(OC=CB(O)O)[N+](=O)[O-]:

ion formed	atom	proton affinity (kJ/mol)
C=CC([OH+]C=CB(O)O)[N+](=O)[O-]	O	780
C=CC(OC=CB(O)[OH2+])[N+](=O)[O-]	O	762

C=CC(OC=CBr)C(C)=O:

ion formed	atom	proton affinity (kJ/mol)
C=CC(OC=CBr)C(C)=[OH+]	O	843
C=CC([OH+]C=CBr)C(C)=O	O	819